**Conformers (calculated, isolated molecules, atoms numbered as in the SMILES, hydrogens last, ±0.4 kJ/mol)**

FC/C=N\Cc1ccccc1:

conformer	shape	ΔE (kJ/mol)
1	F1-C2-C3-N4 -168°; C3-N4-C5-C6 -73°; N4-C5-C6-C7 137°	0.00
2	F1-C2-C3-N4 180°; C3-N4-C5-C6 165°; N4-C5-C6-C7 -15°	1.16
3	F1-C2-C3-N4 -175°; C3-N4-C5-C6 91°; N4-C5-C6-C7 2°	1.65
4	F1-C2-C3-N4 54°; C3-N4-C5-C6 148°; N4-C5-C6-C7 -157°	6.16
5	F1-C2-C3-N4 -45°; C3-N4-C5-C6 -65°; N4-C5-C6-C7 -53°	8.03

CC(=O)OCC[C@H](Cl)Br:

conformer	shape	ΔE (kJ/mol)
1	C1-C2-O4-C5 -179°; C2-O4-C5-C6 -177°; O4-C5-C6-C7 -60°; C5-C6-C7-Cl8 -62°	0.00
2	C1-C2-O4-C5 -180°; C2-O4-C5-C6 -83°; O4-C5-C6-C7 -58°; C5-C6-C7-Cl8 -63°	0.25
3	C1-C2-O4-C5 -180°; C2-O4-C5-C6 82°; O4-C5-C6-C7 -174°; C5-C6-C7-Cl8 -61°	3.88
4	C1-C2-O4-C5 -178°; C2-O4-C5-C6 -94°; O4-C5-C6-C7 82°; C5-C6-C7-Cl8 -170°	5.04
5	C1-C2-O4-C5 180°; C2-O4-C5-C6 177°; O4-C5-C6-C7 -176°; C5-C6-C7-Cl8 -64°	6.26

C=COCC(=C)S(C)(=O)=O:

conformer	shape	ΔE (kJ/mol)
1	C1-C2-O3-C4 0°; C2-O3-C4-C5 -179°; O3-C4-C5-C6 -115°; C4-C5-S7-C8 -78°	0.00
2	C1-C2-O3-C4 0°; C2-O3-C4-C5 -179°; O3-C4-C5-C6 9°; C4-C5-S7-C8 80°	3.01
3	C1-C2-O3-C4 3°; C2-O3-C4-C5 -79°; O3-C4-C5-C6 -17°; C4-C5-S7-C8 68°	4.84
4	C1-C2-O3-C4 -164°; C2-O3-C4-C5 70°; O3-C4-C5-C6 -115°; C4-C5-S7-C8 -73°	5.98
5	C1-C2-O3-C4 -163°; C2-O3-C4-C5 -151°; O3-C4-C5-C6 -120°; C4-C5-S7-C8 -80°	7.08

C#C/C(O)=C/C(=O)CB(O)O:

conformer	shape	ΔE (kJ/mol)
1	C2-C3-O4-H13 180°; C3-C5-C6-O7 0°; C5-C6-C8-B9 -134°; C6-C8-B9-O10 -29°; C8-B9-O10-H17 2°; hydrogen bond O4-H···O7 1.65 Å; hydrogen bond O10-H···O7 1.95 Å	0.00
2	C2-C3-O4-H13 180°; C3-C5-C6-O7 0°; C5-C6-C8-B9 129°; C6-C8-B9-O10 32°; C8-B9-O10-H17 -2°; hydrogen bond O4-H···O7 1.65 Å; hydrogen bond O10-H···O7 1.97 Å	12.49
3	C2-C3-O4-H13 180°; C3-C5-C6-O7 0°; C5-C6-C8-B9 -86°; C6-C8-B9-O10 -168°; C8-B9-O10-H17 -180°; hydrogen bond O4-H···O7 1.65 Å	28.74
4	C2-C3-O4-H13 -180°; C3-C5-C6-O7 -1°; C5-C6-C8-B9 79°; C6-C8-B9-O10 -51°; C8-B9-O10-H17 180°; hydrogen bond O4-H···O7 1.65 Å	29.18